Enthalpies of homolysis, computed (gas phase, 298.15 K, machine-learned potential, ±2 kJ/mol)

CC(=O)OC1CCCC1S(C)(=O)=O:

| bond | radicals formed | enthalpy of homolysis (kJ/mol) |
| --- | --- | --- |
| C-S | CC(=O)OC1[CH]CCC1 + C[S](=O)=O | 303.9 |
| C-S | CC(=O)OC1CCCC1[S](=O)=O + [CH3] | 307.0 |
| C-O | CC([O])=O + CS(=O)(=O)C1[CH]CCC1 | 373.5 |
| C-C | [CH3] + CS(=O)(=O)C1CCCC1O[C]=O | 398.1 |
| C-H | CC(=O)OC1CC[CH]C1S(C)(=O)=O + [H] | 405.5 |
| C-H | CC(=O)O[C]1CCCC1S(C)(=O)=O + [H] | 410.0 |
| C-H | CC(=O)OC1CCC[C]1S(C)(=O)=O + [H] | 410.7 |
| C-H | [CH2]C(=O)OC1CCCC1S(C)(=O)=O + [H] | 412.3 |
| C-H | CC(=O)OC1[CH]CCC1S(C)(=O)=O + [H] | 414.4 |
| C-H | CC(=O)OC1C[CH]CC1S(C)(=O)=O + [H] | 415.2 |
| C-O | C[C]=O + CS(=O)(=O)C1CCCC1[O] | 425.1 |
| C-H | [CH2]S(=O)(=O)C1CCCC1OC(C)=O + [H] | 435.1 |

CC(C)(C)C1CCCC1Br:

| bond | radicals formed | enthalpy of homolysis (kJ/mol) |
| --- | --- | --- |
| C-Br | CC(C)(C)C1[CH]CCC1 + [Br] | 288.0 |
| C-C | C[C](C)C + BrC1[CH]CCC1 | 330.5 |
| C-C | [CH3] + C[C](C)C1CCCC1Br | 360.3 |
| C-H | CC(C)(C)[C]1CCCC1Br + [H] | 373.8 |
| C-H | CC(C)(C)C1CC[CH]C1Br + [H] | 399.2 |
| C-H | CC(C)(C)C1CCC[C]1Br + [H] | 402.1 |
| C-H | CC(C)(C)C1[CH]CCC1Br + [H] | 408.1 |
| C-H | CC(C)(C)C1C[CH]CC1Br + [H] | 412.8 |
| C-H | [CH2]C(C)(C)C1CCCC1Br + [H] | 425.2 |

CC(C)(C)C1CCCC1C(=O)O:

| bond | radicals formed | enthalpy of homolysis (kJ/mol) |
| --- | --- | --- |
| C-C | C[C](C)C + O=C(O)C1[CH]CCC1 | 348.1 |
| C-C | [CH3] + C[C](C)C1CCCC1C(=O)O | 361.7 |
| C-C | CC(C)(C)C1[CH]CCC1 + O=[C]O | 375.7 |
| C-H | CC(C)(C)C1CCC[C]1C(=O)O + [H] | 379.5 |
| C-H | CC(C)(C)[C]1CCCC1C(=O)O + [H] | 400.7 |
| C-H | CC(C)(C)C1[CH]CCC1C(=O)O + [H] | 403.1 |
| C-H | CC(C)(C)C1CC[CH]C1C(=O)O + [H] | 407.0 |
| C-H | CC(C)(C)C1C[CH]CC1C(=O)O + [H] | 407.1 |
| C-H | [CH2]C(C)(C)C1CCCC1C(=O)O + [H] | 424.7 |
| O-H | CC(C)(C)C1CCCC1C([O])=O + [H] | 455.1 |
| C-O | CC(C)(C)C1CCCC1[C]=O + [OH] | 456.3 |